## Conformers (calculated, isolated molecules, atoms numbered as in the SMILES, hydrogens last, machine-learned potential, ±0.1 kcal/mol)

### COC1(Cc2nnc(CC(=O)O)s2)CC1

conformer  shape                                                                                                                      ΔE (kcal/mol)
1          C1-O2-C3-C4 74°; O2-C3-C4-C5 64°; C3-C4-C5-N6 130°; N7-C8-C9-C10 19°; C8-C9-C10-O11 165°; hydrogen bond O12-H···N7 1.77 Å  0.00
2          C1-O2-C3-C4 -65°; O2-C3-C4-C5 -51°; C3-C4-C5-N6 123°; N7-C8-C9-C10 138°; C8-C9-C10-O11 20°                                 0.50
3          C1-O2-C3-C4 73°; O2-C3-C4-C5 65°; C3-C4-C5-N6 132°; N7-C8-C9-C10 131°; C8-C9-C10-O11 13°                                   0.51
4          C1-O2-C3-C4 65°; O2-C3-C4-C5 51°; C3-C4-C5-N6 -119°; N7-C8-C9-C10 143°; C8-C9-C10-O11 27°                                  0.71
5          C1-O2-C3-C4 -73°; O2-C3-C4-C5 -172°; C3-C4-C5-N6 -85°; N7-C8-C9-C10 -144°; C8-C9-C10-O11 -19°                              1.87

### O=C(Oc1nn[nH]n1)c1ncc([N+](=O)[O-])cc1B(O)O

conformer  shape                                                                                                                                 ΔE (kcal/mol)
1          O1-C2-O3-C4 157°; C2-O3-C4-N5 -41°; O1-C2-C9-N10 138°; C11-C12-N13-O14 -180°; C16-C17-B18-O19 -158°; hydrogen bond O19-H···O1 1.80 Å  0.00
2          O1-C2-O3-C4 -10°; C2-O3-C4-N5 -99°; O1-C2-C9-N10 -49°; C11-C12-N13-O14 1°; C16-C17-B18-O19 129°                                       3.18
3          O1-C2-O3-C4 13°; C2-O3-C4-N5 98°; O1-C2-C9-N10 53°; C11-C12-N13-O14 180°; C16-C17-B18-O19 -138°                                       3.63
4          O1-C2-O3-C4 0°; C2-O3-C4-N5 -93°; O1-C2-C9-N10 97°; C11-C12-N13-O14 -1°; C16-C17-B18-O19 166°                                         5.22
5          O1-C2-O3-C4 -176°; C2-O3-C4-N5 64°; O1-C2-C9-N10 -84°; C11-C12-N13-O14 -1°; C16-C17-B18-O19 -11°                                      6.69